Conformers (computed, isolated molecules, atoms numbered as in the SMILES, hydrogens last, from a machine-learned potential, ±0.1 kcal/mol):

COc1c(Cl)cc(C(=O)O)nc1C#C[C@@]1(CCO)C[N@]1C

| conformer | shape | relative energy (kcal/mol) |
| --- | --- | --- |
| 1 | C1-O2-C3-C4 -88°; C6-C7-C8-O9 0°; C7-C8-O10-H26 0°; C14-C15-C16-C17 -47°; C15-C16-C17-O18 -55°; hydrogen bond O10-H···N11 1.99 Å | 0.00 |
| 2 | C1-O2-C3-C4 101°; C6-C7-C8-O9 0°; C7-C8-O10-H26 0°; C14-C15-C16-C17 53°; C15-C16-C17-O18 61°; hydrogen bond O10-H···N11 1.99 Å | 0.58 |
| 3 | C1-O2-C3-C4 96°; C6-C7-C8-O9 0°; C7-C8-O10-H26 0°; C14-C15-C16-C17 -60°; C15-C16-C17-O18 171°; hydrogen bond O10-H···N11 1.99 Å | 1.15 |
| 4 | C1-O2-C3-C4 100°; C6-C7-C8-O9 0°; C7-C8-O10-H26 0°; C14-C15-C16-C17 59°; C15-C16-C17-O18 177°; hydrogen bond O10-H···N11 1.99 Å | 1.25 |

COc1c(Cl)cc(CCl)c2cccc(CCO)c12

| conformer | shape | relative energy (kcal/mol) |
| --- | --- | --- |
| 1 | C1-O2-C3-C4 -83°; C6-C7-C8-Cl9 106°; C13-C14-C15-C16 -101°; C14-C15-C16-O17 63°; C15-C16-O17-H32 -60° | 0.00 |
| 2 | C1-O2-C3-C4 82°; C6-C7-C8-Cl9 105°; C13-C14-C15-C16 99°; C14-C15-C16-O17 -64°; C15-C16-O17-H32 62° | 0.13 |
| 3 | C1-O2-C3-C4 84°; C6-C7-C8-Cl9 -106°; C13-C14-C15-C16 104°; C14-C15-C16-O17 175°; C15-C16-O17-H32 -73° | 0.62 |
| 4 | C1-O2-C3-C4 82°; C6-C7-C8-Cl9 106°; C13-C14-C15-C16 101°; C14-C15-C16-O17 -179°; C15-C16-O17-H32 67° | 1.36 |

COc1c(Cl)cnnc1S(N)(=O)=O

| conformer | shape | relative energy (kcal/mol) |
| --- | --- | --- |
| 1 | C1-O2-C3-C4 80°; N8-C9-S10-N11 -6°; C9-S10-N11-H18 64° | 0.00 |
| 2 | C1-O2-C3-C4 79°; N8-C9-S10-N11 123°; C9-S10-N11-H18 58° | 1.97 |
| 3 | C1-O2-C3-C4 -78°; N8-C9-S10-N11 -121°; C9-S10-N11-H18 129° | 2.79 |
| 4 | C1-O2-C3-C4 70°; N8-C9-S10-N11 -130°; C9-S10-N11-H18 -110° | 5.07 |

COc1c(Cl)nc(C(C)(C)C)c2c1[C@@H](S)O2

| conformer | shape | relative energy (kcal/mol) |
| --- | --- | --- |
| 1 | C1-O2-C3-C4 -177°; N6-C7-C8-C9 179°; C13-C14-S15-H30 37° | 0.00 |
| 2 | C1-O2-C3-C4 83°; N6-C7-C8-C9 -180°; C13-C14-S15-H30 -176° | 3.52 |
| 3 | C1-O2-C3-C4 -59°; N6-C7-C8-C9 179°; C13-C14-S15-H30 33° | 4.23 |
| 4 | C1-O2-C3-C4 -82°; N6-C7-C8-C9 -1°; C13-C14-S15-H30 -179° | 4.37 |
| 5 | C1-O2-C3-C4 -57°; N6-C7-C8-C9 1°; C13-C14-S15-H30 -179° | 5.08 |